# Bond dissociation enthalpy by substituent, calculated (isolated molecules, 298.15 K, machine-learned potential, ±0.5 kcal/mol)

substituent	molecule	product	bond dissociation enthalpy (kcal/mol)
2-hydroxyethyl	COC(=O)CC(=N)OCCCO	[CH2]C(=O)OC + N=[C]OCCCO	89.0
cyclobutyl	COC(=O)CC(=N)OCC1CCC1	[CH2]C(=O)OC + N=[C]OCC1CCC1	89.2
H	COC(=N)CC(=O)OC	CO[C]=N + [CH2]C(=O)OC	89.7
chloro	COC(=O)CC(=N)OCCl	[CH2]C(=O)OC + N=[C]OCCl	90.1
chloromethyl	COC(=O)CC(=N)OCCCl	[CH2]C(=O)OC + N=[C]OCCCl	90.2
ethynyl	C#CCOC(=N)CC(=O)OC	C#CCO[C]=N + [CH2]C(=O)OC	90.2

substituent	molecule	product	bond dissociation enthalpy (kcal/mol)
bromo	NC(CBr)CC(=O)O	N[CH]CBr + [CH2]C(=O)O	74.6
nitro	NC(CC(=O)O)C[N+](=O)[O-]	N[CH]C[N+](=O)[O-] + [CH2]C(=O)O	77.0
methylsulfonyl	CS(=O)(=O)CC(N)CC(=O)O	CS(=O)(=O)C[CH]N + [CH2]C(=O)O	77.2
chloro	NC(CCl)CC(=O)O	N[CH]CCl + [CH2]C(=O)O	77.7
acetoxy	CC(=O)OCC(N)CC(=O)O	CC(=O)OC[CH]N + [CH2]C(=O)O	77.8
tert-butyl	CC(C)(C)CC(N)CC(=O)O	CC(C)(C)C[CH]N + [CH2]C(=O)O	78.8
methylthio	CSCC(N)CC(=O)O	CSC[CH]N + [CH2]C(=O)O	79.0
fluoro	NC(CF)CC(=O)O	N[CH]CF + [CH2]C(=O)O	79.1
trifluoromethyl	NC(CC(=O)O)CC(F)(F)F	N[CH]CC(F)(F)F + [CH2]C(=O)O	79.2
mercapto	NC(CS)CC(=O)O	N[CH]CS + [CH2]C(=O)O	79.3
carboxy	NC(CC(=O)O)CC(=O)O	N[CH]CC(=O)O + [CH2]C(=O)O	79.9
methoxycarbonyl	COC(=O)CC(N)CC(=O)O	COC(=O)C[CH]N + [CH2]C(=O)O	80.1
formyl	NC(CC=O)CC(=O)O	N[CH]CC=O + [CH2]C(=O)O	80.3
dimethylamino	CN(C)CC(N)CC(=O)O	CN(C)C[CH]N + [CH2]C(=O)O	80.4
cyano	N#CCC(N)CC(=O)O	N#CC[CH]N + [CH2]C(=O)O	80.4
isopropyl	CC(C)CC(N)CC(=O)O	CC(C)C[CH]N + [CH2]C(=O)O	80.5
aminomethyl	NCCC(N)CC(=O)O	N[CH]CCN + [CH2]C(=O)O	80.5
benzyl	NC(CCc1ccccc1)CC(=O)O	N[CH]CCc1ccccc1 + [CH2]C(=O)O	80.7
H	CC(N)CC(=O)O	C[CH]N + [CH2]C(=O)O	80.8
vinyl	C=CCC(N)CC(=O)O	C=CC[CH]N + [CH2]C(=O)O	80.8
ethyl	CCCC(N)CC(=O)O	CCC[CH]N + [CH2]C(=O)O	80.8
amino	NCC(N)CC(=O)O	N[CH]CN + [CH2]C(=O)O	80.9
hydroxymethyl	NC(CCO)CC(=O)O	N[CH]CCO + [CH2]C(=O)O	80.9
acetyl	CC(=O)CC(N)CC(=O)O	CC(=O)C[CH]N + [CH2]C(=O)O	80.9
ethynyl	C#CCC(N)CC(=O)O	C#CC[CH]N + [CH2]C(=O)O	81.0
cyclopropyl	NC(CC(=O)O)CC1CC1	N[CH]CC1CC1 + [CH2]C(=O)O	81.0
methyl	CCC(N)CC(=O)O	CC[CH]N + [CH2]C(=O)O	81.1
carbamoyl	NC(=O)CC(N)CC(=O)O	N[CH]CC(N)=O + [CH2]C(=O)O	81.1
methoxy	COCC(N)CC(=O)O	COC[CH]N + [CH2]C(=O)O	81.2
phenyl	NC(CC(=O)O)Cc1ccccc1	N[CH]Cc1ccccc1 + [CH2]C(=O)O	81.2
acetamido	CC(=O)NCC(N)CC(=O)O	CC(=O)NC[CH]N + [CH2]C(=O)O	81.7
hydroxy	NC(CO)CC(=O)O	N[CH]CO + [CH2]C(=O)O	81.8

substituent	molecule	product	bond dissociation enthalpy (kcal/mol)
H	bromobenzene (Brc1ccccc1)	Brc1c[c]ccc1 + [H]	112.8
carboxy	O=C(O)c1ccccc1Br	O=C(O)c1cc[c]cc1Br + [H]	112.8
methoxycarbonyl	COC(=O)c1ccccc1Br	COC(=O)c1cc[c]cc1Br + [H]	112.9
phenyl	Brc1ccccc1-c1ccccc1	Brc1c[c]ccc1-c1ccccc1 + [H]	113.0
formyl	O=Cc1ccccc1Br	O=Cc1cc[c]cc1Br + [H]	113.0
methylthio	CSc1ccccc1Br	CSc1cc[c]cc1Br + [H]	113.0
cyclopropyl	Brc1ccccc1C1CC1	Brc1c[c]ccc1C1CC1 + [H]	113.0
ethyl	CCc1ccccc1Br	CCc1cc[c]cc1Br + [H]	113.0
benzyl	Brc1ccccc1Cc1ccccc1	Brc1c[c]ccc1Cc1ccccc1 + [H]	113.0
hydroxymethyl	OCc1ccccc1Br	OCc1cc[c]cc1Br + [H]	113.0
methyl	Cc1ccccc1Br	Cc1cc[c]cc1Br + [H]	113.1
aminomethyl	NCc1ccccc1Br	NCc1cc[c]cc1Br + [H]	113.1
isopropyl	CC(C)c1ccccc1Br	CC(C)c1cc[c]cc1Br + [H]	113.1
acetyl	CC(=O)c1ccccc1Br	CC(=O)c1cc[c]cc1Br + [H]	113.1
ethynyl	C#Cc1ccccc1Br	C#Cc1cc[c]cc1Br + [H]	113.1
vinyl	C=Cc1ccccc1Br	C=Cc1cc[c]cc1Br + [H]	113.1
carbamoyl	NC(=O)c1ccccc1Br	NC(=O)c1cc[c]cc1Br + [H]	113.1
methylsulfonyl	CS(=O)(=O)c1ccccc1Br	CS(=O)(=O)c1cc[c]cc1Br + [H]	113.2
tert-butyl	CC(C)(C)c1ccccc1Br	CC(C)(C)c1cc[c]cc1Br + [H]	113.2
trifluoromethyl	FC(F)(F)c1ccccc1Br	FC(F)(F)c1cc[c]cc1Br + [H]	113.2
cyano	N#Cc1ccccc1Br	N#Cc1cc[c]cc1Br + [H]	113.2
dimethylamino	CN(C)c1ccccc1Br	CN(C)c1cc[c]cc1Br + [H]	113.4
bromo	Brc1ccccc1Br	Brc1c[c]ccc1Br + [H]	113.4
acetoxy	CC(=O)Oc1ccccc1Br	CC(=O)Oc1cc[c]cc1Br + [H]	113.4
chloro	Clc1ccccc1Br	Clc1cc[c]cc1Br + [H]	113.5
acetamido	CC(=O)Nc1ccccc1Br	CC(=O)Nc1cc[c]cc1Br + [H]	113.5
mercapto	Sc1ccccc1Br	Sc1cc[c]cc1Br + [H]	113.5
nitro	O=[N+]([O-])c1ccccc1Br	O=[N+]([O-])c1cc[c]cc1Br + [H]	113.5
fluoro	Fc1ccccc1Br	Fc1cc[c]cc1Br + [H]	113.7
methoxy	COc1ccccc1Br	COc1cc[c]cc1Br + [H]	113.7
amino	Nc1ccccc1Br	Nc1cc[c]cc1Br + [H]	113.8
hydroxy	Oc1ccccc1Br	Oc1cc[c]cc1Br + [H]	113.8